Calculated isomers (gas phase, 298.15 K, machine-learned potential, ±1.1 kJ/mol)

C12H17O4P

{"isomer": "O=P(O)(O)O[C@@H]1CCC[C@@H](c2ccccc2)C1", "delta_h_relative_to_the_lowest_isomer_listed_kj_per_mol": 0}
{"isomer": "O=P(O)(O)O[C@@H]1CCC[C@H](c2ccccc2)C1", "delta_h_relative_to_the_lowest_isomer_listed_kj_per_mol": 1}

C12H11F3O2

{"isomer": "Cc1ccc([C@@H](C=O)/C=C\\OC(F)(F)F)cc1", "delta_h_relative_to_the_lowest_isomer_listed_kj_per_mol": 0}
{"isomer": "Cc1ccc([C@@H](C=O)/C=C/OC(F)(F)F)cc1", "delta_h_relative_to_the_lowest_isomer_listed_kj_per_mol": 2}